## Calculated bond dissociation enthalpies (isolated molecules, 298.15 K, machine-learned potential, ±0.5 kcal/mol)

### CP(C)C(C)(N)C#N

bond	radicals formed	bond dissociation enthalpy (kcal/mol)
C-P	[CH3] + C[P]C(C)(N)C#N	75.8
C-P	C[P]C + C[C](N)C#N	55.7
C-C	CP(C)[C](N)C#N + [CH3]	70.4
C-N	C[C](C#N)P(C)C + [NH2]	73.1
C-C	C[C](N)P(C)C + [C]#N	108.7
C-H	[CH2]P(C)C(C)(N)C#N + [H]	98.5
C-H	[CH2]C(N)(C#N)P(C)C + [H]	101.5
N-H	CP(C)C(C)([NH])C#N + [H]	99.4

### CS(=O)(=O)CC(N)C#N

bond	radicals formed	bond dissociation enthalpy (kcal/mol)
C-S	[CH3] + N#CC(N)C[S](=O)=O	73.0
C-S	C[S](=O)=O + [CH2]C(N)C#N	72.0
C-C	[CH2]S(C)(=O)=O + N#C[CH]N	75.7
C-N	CS(=O)(=O)C[CH]C#N + [NH2]	77.6
C-C	CS(=O)(=O)C[CH]N + [C]#N	106.2
C-H	[CH2]S(=O)(=O)CC(N)C#N + [H]	104.8
C-H	CS(=O)(=O)[CH]C(N)C#N + [H]	103.0
C-H	CS(=O)(=O)C[C](N)C#N + [H]	79.1
N-H	CS(=O)(=O)CC([NH])C#N + [H]	103.2

### N#CC(N)(C#N)CCl

bond	radicals formed	bond dissociation enthalpy (kcal/mol)
C-C	[C]#N + N#C[C](N)CCl	92.2
C-N	N#C[C](C#N)CCl + [NH2]	72.4
C-C	N#C[C](N)C#N + [CH2]Cl	63.0
C-Cl	[CH2]C(N)(C#N)C#N + [Cl]	84.7
N-H	N#CC([NH])(C#N)CCl + [H]	106.0
C-H	N#CC(N)(C#N)[CH]Cl + [H]	100.5

### N#CC(N)(C=O)CCF

bond	radicals formed	bond dissociation enthalpy (kcal/mol)
C-C	[C]#N + N[C](C=O)CCF	88.9
C-N	N#C[C](C=O)CCF + [NH2]	71.9
C-C	N#C[C](N)CCF + [CH]=O	63.2
C-C	N#C[C](N)C=O + [CH2]CF	61.5
C-C	[CH2]C(N)(C#N)C=O + [CH2]F	93.4
C-F	[CH2]CC(N)(C#N)C=O + [F]	113.5
N-H	N#CC([NH])(C=O)CCF + [H]	103.5
C-H	N#CC(N)([C]=O)CCF + [H]	91.9
C-H	N#CC(N)([CH]CF)C=O + [H]	102.7
C-H	N#CC(N)(C=O)C[CH]F + [H]	101.1